Calculated geometry and vibrations (gas phase, Å, at the energy minimum):

CC(=O)[C@](O)(C#N)CC=O, C6H7NO3

17
CC(=O)[C@](O)(C#N)CC=O C6H7NO3
C -0.637 -0.048 0.605
H -0.162 1.884 1.386
N -3.042 0.619 -0.258
H 1.114 -0.287 -1.835
C -0.146 -1.152 -0.374
C -1.999 0.320 0.144
C 0.140 -0.773 -1.793
H 2.272 1.766 1.252
H -0.542 -1.524 1.790
C 1.676 0.933 0.848
H 0.161 -1.668 -2.406
O -0.679 -0.568 1.896
O 2.190 -0.126 0.586
H -0.611 -0.079 -2.168
C 0.217 1.220 0.609
H 0.130 1.760 -0.338
O -0.082 -2.277 0.056

Harmonic vibrations (cm^-1): 86, 100, 113, 125, 128, 146, 194, 233, 322, 370, 407, 460, 508, 551, 577, 612, 647, 733, 783, 936, 984, 989, 1008, 1076, 1111, 1175, 1213, 1291, 1374, 1401, 1413, 1429, 1449, 1477, 1490, 1781, 1794, 2280, 2965, 3047, 3054, 3106, 3131, 3169, 3652
Zero-point energy: 328 kJ/mol
Entropy at 298.15 K (vibrations below 60 cm^-1 counted as 60): 423.1 J/(mol K)
Rotational constants (GHz): 1.776, 1.217, 1.043

CC(=O)[C@](O)(C#N)CCC(=O)O, C7H9NO4

21
CC(=O)[C@](O)(C#N)CCC(=O)O C7H9NO4
O -0.409 1.289 -1.671
N -0.833 -3.099 -1.692
O 1.248 2.412 1.893
H 0.605 3.078 2.168
H 1.203 0.317 -2.105
O -0.656 1.277 1.586
H -2.677 1.002 -0.507
O 1.395 -0.544 -1.700
C 0.698 -1.002 0.555
H 1.357 -1.869 0.581
H 2.034 -0.083 1.970
C 0.274 -0.837 -0.918
H 2.157 0.585 0.366
C -2.185 0.048 -0.659
C -0.780 0.284 -1.108
C 1.446 0.204 1.097
C 0.547 1.325 1.535
C -0.333 -2.108 -1.370
H -0.173 -1.227 1.169
H -2.218 -0.542 0.252
H -2.699 -0.510 -1.444

Harmonic vibrations (cm^-1): 37, 45, 94, 105, 130, 131, 152, 191, 256, 299, 328, 386, 412, 481, 496, 500, 541, 557, 583, 625, 639, 662, 687, 820, 890, 972, 983, 1015, 1032, 1078, 1123, 1153, 1178, 1213, 1252, 1293, 1334, 1382, 1406, 1425, 1437, 1465, 1467, 1476, 1483, 1777, 1810, 2287, 3056, 3068, 3075, 3116, 3127, 3141, 3183, 3660, 3770
Zero-point energy: 420 kJ/mol
Entropy at 298.15 K (vibrations below 60 cm^-1 counted as 60): 464.8 J/(mol K)
Rotational constants (GHz): 1.547, 0.676, 0.619